**Conformers (calculated, isolated molecules, atoms numbered as in the SMILES, hydrogens last, machine-learned potential, ±0.004 eV)**

C[C@@H]1CO[C@@H]2CCN[C@H]2[C@H]1NC(=O)OB(O)c1nnc(Br)s1:

conformer	shape	energy above the lowest (eV)
1	C9-C10-N11-C12 -169°; C10-N11-C12-O13 -10°; N11-C12-O14-B15 168°; C12-O14-B15-O16 173°; O14-B15-O16-H38 177°; C1 on C2 axial; C6 on C5 equatorial; N8 on C9 equatorial; N11 on C10 axial; hydrogen bond O16-H···N18 2.16 Å	0.000
2	C9-C10-N11-C12 -82°; C10-N11-C12-O13 -15°; N11-C12-O14-B15 -178°; C12-O14-B15-O16 -2°; O14-B15-O16-H38 -1°; C1 on C2 axial; C6 on C5 equatorial; N8 on C9 equatorial; N11 on C10 axial; hydrogen bond O16-H···O13 1.85 Å	0.068
3	C9-C10-N11-C12 -79°; C10-N11-C12-O13 -17°; N11-C12-O14-B15 -157°; C12-O14-B15-O16 -172°; O14-B15-O16-H38 -175°; C1 on C2 axial; C6 on C5 equatorial; N8 on C9 equatorial; N11 on C10 axial; hydrogen bond O16-H···N18 2.19 Å	0.073
4	C9-C10-N11-C12 -165°; C10-N11-C12-O13 11°; N11-C12-O14-B15 131°; C12-O14-B15-O16 152°; O14-B15-O16-H38 -7°; C1 on C2 axial; C6 on C5 equatorial; N8 on C9 equatorial; N11 on C10 axial	0.230
5	C9-C10-N11-C12 -166°; C10-N11-C12-O13 -14°; N11-C12-O14-B15 -140°; C12-O14-B15-O16 -158°; O14-B15-O16-H38 -172°; C1 on C2 axial; C6 on C5 equatorial; N8 on C9 equatorial; N11 on C10 axial	0.265

C[C@@H]1CO[C@@H]2CS[C@@H](C(F)(F)F)O[C@]12N:

conformer	shape	energy above the lowest (eV)
1	S7-C8-C9-F10 174°; O13-C14-N15-H26 68°; O4 on C5 axial; C9 on C8 axial; N15 on C14 axial; C2 on C14 axial	0.000
2	S7-C8-C9-F10 60°; O13-C14-N15-H26 70°	0.013
3	S7-C8-C9-F10 -64°; O13-C14-N15-H26 -61°	0.056
4	S7-C8-C9-F10 47°; O13-C14-N15-H26 -54°	0.091
5	S7-C8-C9-F10 53°; O13-C14-N15-H26 78°	0.151